Heats of reaction (calculated, isolated molecules, 298.15 K, ±2 to 5 kJ/mol)

reaction                                                                                                                                         type                                                 reaction enthalpy (kJ/mol)  ΔG (kJ/mol)
OOCC(F)(F)F + methane (C) = CC(F)(F)F + methyl hydroperoxide (COO)                                                                               exchange of groups with methane                      -3                          -9
OOCC(F)(F)F + chlorine (ClCl) = OOC(Cl)C(F)(F)F + hydrogen chloride (Cl)                                                                         chlorination of a saturated carbon                   -111                        -108
OOCC(F)(F)F = O=CC(F)(F)F + water (O)                                                                                                            loss of water from the hydroperoxide                 -212                        -259
OOCC(F)(F)F + hydrogen ([H][H]) = OCC(F)(F)F + water (O)                                                                                         reduction of the hydroperoxide with hydrogen         -325                        -334
OOCC(F)(F)F + dimethyl sulfide (CSC) = OCC(F)(F)F + dimethyl sulfoxide (CS(C)=O)                                                                 oxidation of dimethyl sulfide by the hydroperoxide   -197                        -195
OOCC(F)(F)F + methane (C) = CCOO + fluoroform (FC(F)F)                                                                                           exchange of groups with methane                      20                          12
C=CC(SC=CS)C(C)C + hydrogen bromide (Br) = CC(C)C(SC=CS)C(C)Br                                                                                   addition of hydrogen bromide to the C=C bond         -70                         -22
C=CC(SC=CS)C(C)C + hydrogen bromide (Br) = C=CC(SCC(S)Br)C(C)C                                                                                   addition of hydrogen bromide to the C=C bond         -54                         -8
C=CC(SC=CS)C(C)C + methane (C) = ethylene (C=C) + CC(C)C(C)SC=CS                                                                                 exchange of groups with methane                      24                          19
C=CC(SC=CS)C(C)C + hydrogen peroxide (OO) = C=CC(C(C)C)S(=O)C=CS + water (O)                                                                     oxidation of the sulfur atom with hydrogen peroxide  -207                        -205
C=CC(SC=CS)C(C)C + methane (C) = C=CC(C)SC=CS + propane (CCC)                                                                                    exchange of groups with methane                      17                          8
C=CC(SC=CS)C(C)C + chlorine (ClCl) = C=CC(SC=CS)C(C)(C)Cl + hydrogen chloride (Cl)                                                               chlorination of a saturated carbon                   -133                        -130
C=CC(SC=CS)C(C)C + hydrogen ([H][H]) = C=CC(SCCS)C(C)C                                                                                           hydrogenation of the C=C bond                        -107                        -72
C=CC(SC=CS)C(C)C + hydrogen chloride (Cl) = C=CC(SC(Cl)CS)C(C)C                                                                                  addition of hydrogen chloride to the C=C bond        -52                         -8
NC1CCN(S)CC1 + chlorine (ClCl) = NC1CCN(S)C(Cl)C1 + hydrogen chloride (Cl)                                                                       chlorination of a saturated carbon                   -147                        -144
NC1CCN(S)CC1 + chlorine (ClCl) = NC1CCN(S)CC1Cl + hydrogen chloride (Cl)                                                                         chlorination of a saturated carbon                   -128                        -124
O=C(Cc1ccc([N+](=O)[O-])cc1)OO[N+](=O)[O-] + nitric acid (O[N+](=O)[O-]) = O=C(Cc1ccc([N+](=O)[O-])cc1[N+](=O)[O-])OO[N+](=O)[O-] + water (O)    nitration of the aromatic ring with nitric acid      -106                        -98
O=C(Cc1ccc([N+](=O)[O-])cc1)OO[N+](=O)[O-] + chlorine (ClCl) = O=C(Cc1ccc([N+](=O)[O-])c(Cl)c1)OO[N+](=O)[O-] + hydrogen chloride (Cl)           chlorination of the aromatic ring                    -91                         -88
O=C(Cc1ccc([N+](=O)[O-])cc1)OO[N+](=O)[O-] + nitric acid (O[N+](=O)[O-]) = O=C(Cc1ccc([N+](=O)[O-])c([N+](=O)[O-])c1)OO[N+](=O)[O-] + water (O)  nitration of the aromatic ring with nitric acid      -76                         -69
O=C(Cc1ccc([N+](=O)[O-])cc1)OO[N+](=O)[O-] + methane (C) = peroxyacetyl nitrate (CC(=O)OO[N+](=O)[O-]) + Cc1ccc([N+](=O)[O-])cc1                 exchange of groups with methane                      -1                          -18
O=C(Cc1ccc([N+](=O)[O-])cc1)OO[N+](=O)[O-] + chlorine (ClCl) = O=C(Cc1ccc([N+](=O)[O-])cc1Cl)OO[N+](=O)[O-] + hydrogen chloride (Cl)             chlorination of the aromatic ring                    -119                        -115
O=C(Cc1ccc([N+](=O)[O-])cc1)OO[N+](=O)[O-] + chlorine (ClCl) = O=C(OO[N+](=O)[O-])C(Cl)c1ccc([N+](=O)[O-])cc1 + hydrogen chloride (Cl)           chlorination of a saturated carbon                   -97                         -94
O=C(Cc1ccc([N+](=O)[O-])cc1)OO[N+](=O)[O-] + 3 hydrogen ([H][H]) = Nc1ccc(CC(=O)OO[N+](=O)[O-])cc1 + 2 water (O)                                 reduction of the nitro group with hydrogen           -463                        -450
O=C(Cc1ccc([N+](=O)[O-])cc1)OO[N+](=O)[O-] + methane (C) = CCc1ccc([N+](=O)[O-])cc1 + O=COO[N+](=O)[O-]                                          exchange of groups with methane                      36                          23
Cc1nnc(CCOc2ncc[nH]2)c2cc[nH]c12 + nitric acid (O[N+](=O)[O-]) = Cc1nnc(CCOc2nc([N+](=O)[O-])c[nH]2)c2cc[nH]c12 + water (O)                      nitration of the aromatic ring with nitric acid      -127                        -120
Cc1nnc(CCOc2ncc[nH]2)c2cc[nH]c12 + chlorine (ClCl) = Cc1nnc(CCOc2ncc[nH]2)c2cc(Cl)[nH]c12 + hydrogen chloride (Cl)                               chlorination of the aromatic ring                    -114                        -112
Cc1nnc(CCOc2ncc[nH]2)c2cc[nH]c12 + nitric acid (O[N+](=O)[O-]) = Cc1nnc(CCOc2ncc[nH]2)c2cc([N+](=O)[O-])[nH]c12 + water (O)                      nitration of the aromatic ring with nitric acid      -118                        -111
Cc1nnc(CCOc2ncc[nH]2)c2cc[nH]c12 + chlorine (ClCl) = ClCc1nnc(CCOc2ncc[nH]2)c2cc[nH]c12 + hydrogen chloride (Cl)                                 chlorination of a saturated carbon                   -116                        -112
Cc1nnc(CCOc2ncc[nH]2)c2cc[nH]c12 + methane (C) = CCOc1ncc[nH]1 + Cc1nnc(C)c2[nH]ccc12                                                            exchange of groups with methane                      18                          1
Cc1nnc(CCOc2ncc[nH]2)c2cc[nH]c12 + chlorine (ClCl) = Cc1nnc(CC(Cl)Oc2ncc[nH]2)c2cc[nH]c12 + hydrogen chloride (Cl)                               chlorination of a saturated carbon                   -122                        -119
Cc1nnc(CCOc2ncc[nH]2)c2cc[nH]c12 + chlorine (ClCl) = Cc1nnc(CCOc2ncc(Cl)[nH]2)c2cc[nH]c12 + hydrogen chloride (Cl)                               chlorination of the aromatic ring                    -110                        -106
CC#CC=C=CC + hydrogen ([H][H]) = CC#CCC=CC                                                                                                       hydrogenation of the C=C bond                        -163                        -125
CC#CC=C=CC + chlorine (ClCl) = CC#CC=C=CCCl + hydrogen chloride (Cl)                                                                             chlorination of a saturated carbon                   -113                        -111
CC#CC=C=CC + chlorine (ClCl) = CC=C=CC#CCCl + hydrogen chloride (Cl)                                                                             chlorination of a saturated carbon                   -101                        -97
CC#CC=C=CC + bromine (BrBr) = CC#CC(Br)C(Br)=CC                                                                                                  addition of bromine to the C=C bond                  -148                        -100
CC#CC=C=CC + 1,3-butadiene (C=CC=C) = CC#CC1CC=CCC1=CC                                                                                           Diels-Alder reaction with 1,3-butadiene              -208                        -146
CC#CC=C=CC + hydrogen ([H][H]) = CC=C=CC=CC                                                                                                      hydrogenation of the C#C bond to C=C                 -174                        -133
CC#CC=C=CC + hydrogen chloride (Cl) = CC#CC=C(Cl)CC                                                                                              addition of hydrogen chloride to the C=C bond        -120                        -74
CC#CC=C=CC + hydrogen chloride (Cl) = CC#CC=CC(C)Cl                                                                                              addition of hydrogen chloride to the C=C bond        -118                        -70